**Conformers (computed, isolated molecules, atoms numbered as in the SMILES, hydrogens last, machine-learned potential, ±0.1 kcal/mol)**

**N#C[C@H]1COC[C@@H]1C(F)(F)[N+](=O)[O-]**

conformer	shape	relative energy (kcal/mol)
1	C6-C7-C8-F9 68°; C7-C8-N11-O12 99°	0.00
2	C6-C7-C8-F9 -58°; C7-C8-N11-O12 -79°	0.64
3	C6-C7-C8-F9 -53°; C7-C8-N11-O12 67°	0.69
4	C6-C7-C8-F9 -178°; C7-C8-N11-O12 56°	0.70
5	C6-C7-C8-F9 -65°; C7-C8-N11-O12 -79°	1.02

**CC(=O)O/C=C\COC(C)=O**

conformer	shape	relative energy (kcal/mol)
1	C1-C2-O4-C5 180°; C2-O4-C5-C6 178°; C5-C6-C7-O8 -110°; C6-C7-O8-C9 -77°; C7-O8-C9-C10 179°	0.00
2	C1-C2-O4-C5 179°; C2-O4-C5-C6 178°; C5-C6-C7-O8 112°; C6-C7-O8-C9 77°; C7-O8-C9-C10 -180°	0.01
3	C1-C2-O4-C5 180°; C2-O4-C5-C6 -178°; C5-C6-C7-O8 126°; C6-C7-O8-C9 179°; C7-O8-C9-C10 -180°	0.34
4	C1-C2-O4-C5 179°; C2-O4-C5-C6 176°; C5-C6-C7-O8 -129°; C6-C7-O8-C9 179°; C7-O8-C9-C10 178°	0.41

**COCCC(=N)OCc1ccc([N+](=O)[O-])cc1**

conformer	shape	relative energy (kcal/mol)
1	C1-O2-C3-C4 -178°; O2-C3-C4-C5 -67°; C3-C4-C5-N6 28°; C4-C5-O7-C8 -179°; C5-O7-C8-C9 -80°; hydrogen bond N6-H···O2 2.16 Å	0.00
2	C1-O2-C3-C4 179°; O2-C3-C4-C5 68°; C3-C4-C5-N6 -26°; C4-C5-O7-C8 177°; C5-O7-C8-C9 179°; hydrogen bond N6-H···O2 2.19 Å	0.39
3	C1-O2-C3-C4 -179°; O2-C3-C4-C5 -67°; C3-C4-C5-N6 24°; C4-C5-O7-C8 -176°; C5-O7-C8-C9 -179°; hydrogen bond N6-H···O2 2.19 Å	0.51
4	C1-O2-C3-C4 178°; O2-C3-C4-C5 67°; C3-C4-C5-N6 -25°; C4-C5-O7-C8 177°; C5-O7-C8-C9 -179°; hydrogen bond N6-H···O2 2.19 Å	0.69
5	C1-O2-C3-C4 67°; O2-C3-C4-C5 51°; C3-C4-C5-N6 -129°; C4-C5-O7-C8 -179°; C5-O7-C8-C9 75°	0.74

**CC#CCC(=N)c1ccc(F)cc1**

conformer	shape	relative energy (kcal/mol)
1	C3-C4-C5-N6 -128°; C4-C5-C7-C8 -151°	0.00
2	C3-C4-C5-N6 128°; C4-C5-C7-C8 -27°	0.02
3	C3-C4-C5-N6 103°; C4-C5-C7-C8 -152°	0.43

**O=C(N[C@H]1C[C@H]2SCC[C@H]2N1)c1ccnc2ccncc12**

conformer	shape	relative energy (kcal/mol)
1	O1-C2-N3-C4 4°; C2-N3-C4-C5 92°; O1-C2-C12-C13 136°	0.00
2	O1-C2-N3-C4 2°; C2-N3-C4-C5 105°; O1-C2-C12-C13 -44°	0.44
3	O1-C2-N3-C4 -15°; C2-N3-C4-C5 173°; O1-C2-C12-C13 -58°	1.32
4	O1-C2-N3-C4 0°; C2-N3-C4-C5 86°; O1-C2-C12-C13 -136°	1.41
5	O1-C2-N3-C4 1°; C2-N3-C4-C5 -65°; O1-C2-C12-C13 -128°; hydrogen bond N11-H···O1 2.19 Å	2.02

**O=C(N[C@H]1C[C@@H]2SCC[C@H]2N1)c1ccnc2ccncc12**

conformer	shape	relative energy (kcal/mol)
1	O1-C2-N3-C4 -5°; C2-N3-C4-C5 82°; O1-C2-C12-C13 -134°	0.00
2	O1-C2-N3-C4 -2°; C2-N3-C4-C5 78°; O1-C2-C12-C13 136°	0.13
3	O1-C2-N3-C4 -2°; C2-N3-C4-C5 78°; O1-C2-C12-C13 135°	0.15
4	O1-C2-N3-C4 -4°; C2-N3-C4-C5 81°; O1-C2-C12-C13 43°	0.42
5	O1-C2-N3-C4 -2°; C2-N3-C4-C5 79°; O1-C2-C12-C13 -43°	0.62